Geometry, computed (isolated molecules, Å, at the energy minimum):

27
C8H15NO2S
C 0.2480 0.0532 0.1000
H 3.7577 0.2700 2.0319
O -4.5152 0.2781 -0.0605
H -3.6451 -2.3719 -1.7696
H 1.4059 0.6607 -1.5446
N -2.6971 -1.0435 0.1831
O 0.1958 -1.1584 0.1038
H -3.9089 -0.8160 -2.5748
H 3.8807 0.8264 -1.6693
C -3.8321 -0.6437 -0.4649
H -2.9881 0.2163 1.7821
H 2.8107 -0.7284 -0.0492
H -2.0638 -1.6837 -0.2643
C 2.7483 0.3482 0.1207
C -4.1722 -1.4225 -1.7094
S -1.0506 1.0658 0.7367
C -2.1696 -0.2735 1.2634
H -5.2443 -1.5928 -1.7322
H 3.8567 2.1132 -0.4612
H -1.6107 -0.9147 1.9375
H 2.7164 1.6787 1.8262
C 1.4169 0.8235 -0.4641
C 2.8082 0.6105 1.6203
H 1.2815 1.8927 -0.2871
C 3.9029 1.0312 -0.5990
H 4.8596 0.6862 -0.2077
H 2.0085 0.0946 2.1518

Structure: CC(=O)NCSC(=O)CC(C)C